Computed geometry (isolated molecules, Å, at the energy minimum)

O=S(=O)([C@@H]1C[C@H]2CCCC[C@H]2C1)[C@@H]1NCCCS1, C13H23NO2S2

41
O=S(=O)([C@@H]1C[C@H]2CCCC[C@H]2C1)[C@@H]1NCCCS1
C -3.56 1.73 0.01
H 3.90 -1.88 -0.20
C 1.93 -1.33 0.44
H -5.24 0.39 -0.01
O -1.18 1.61 -2.03
H -3.01 2.38 -0.67
C 1.19 -1.38 -0.90
S -2.41 0.58 0.80
H 0.21 1.56 0.36
C 3.40 0.52 2.24
H 0.21 -0.57 1.48
H 3.88 0.76 3.20
H 0.32 -2.03 -0.84
H -3.60 0.72 -2.57
C 1.01 0.87 0.13
C -4.67 0.99 -0.72
H 1.92 1.46 0.01
C -2.08 -0.50 -0.60
H -1.55 -1.36 -0.19
H -3.95 2.33 0.83
H -2.99 -1.58 -2.01
S -0.89 0.22 -1.83
H 1.83 -2.28 0.98
H 3.53 1.40 1.60
H -4.94 -0.40 -2.33
C -4.12 0.11 -1.82
C 0.77 0.08 -1.17
H 1.32 0.51 -2.01
C 4.08 -0.68 1.60
H 3.53 -0.18 -0.42
H -5.35 1.72 -1.17
N -3.26 -0.95 -1.27
O -0.96 -0.69 -2.95
H 1.82 -0.53 3.22
C 3.41 -1.02 0.27
H 1.82 -1.76 -1.71
C 1.92 0.25 2.47
H 1.42 1.14 2.87
H 4.01 -1.54 2.27
H 5.14 -0.48 1.45
C 1.20 -0.21 1.20

Rotational constants (GHz): 0.765, 0.220, 0.194

C(#C[C@@H]1C[C@H]1OCc1cc2cccnc2nn1)c1cncs1, C16H12N4OS

34
C(#C[C@@H]1C[C@H]1OCc1cc2cccnc2nn1)c1cncs1
H -3.44 -1.22 -1.83
H -2.81 -1.72 0.66
C 0.34 1.57 1.03
C 2.78 1.24 -1.64
H -2.56 -0.76 -4.12
C -0.67 1.16 1.96
H 2.53 0.19 -1.71
C 2.19 2.11 -0.75
N 3.71 1.78 -2.48
C -0.64 1.55 3.43
N 0.56 -1.88 0.84
C -0.07 -1.42 -1.32
C -0.32 0.16 3.04
S 2.86 3.68 -0.98
C -0.75 -1.90 1.22
C -0.49 -0.94 -3.50
H -1.60 1.73 3.89
H 0.18 2.17 3.77
H 4.53 3.70 -2.77
C 1.20 1.83 0.22
H -1.82 -2.70 2.90
O -1.27 -0.82 3.34
C 3.85 3.06 -2.23
C -2.38 -1.21 -2.04
N 0.90 -1.66 -0.39
C -1.44 -1.45 -1.00
N 0.40 -1.17 -2.57
C -1.90 -0.95 -3.29
C -0.97 -2.06 2.70
H -0.10 -0.74 -4.49
H -0.07 -2.49 3.13
C -1.78 -1.70 0.33
H 0.71 -0.17 3.09
H -1.66 1.04 1.56

Rotational constants (GHz): 0.344, 0.215, 0.152

C#CC[C@@H]1CO1, C5H6O

12
C#CC[C@@H]1CO1
C 0.61 -0.54 0.52
H -0.82 -1.00 -1.10
H 3.09 1.23 -1.62
O -1.84 -0.85 0.75
C 1.59 0.15 -0.31
C 2.38 0.72 -1.01
H -2.51 0.75 -0.48
H 0.54 -0.07 1.50
H 0.92 -1.58 0.68
C -0.76 -0.53 -0.12
C -1.74 0.48 0.23
H -1.48 1.24 0.96

Rotational constants (GHz): 12.050, 1.972, 1.819

C=CNC(=S)NN, C3H7N3S

14
C=CNC(=S)NN
S 1.79 -0.71 -1.81
H -0.68 0.17 0.60
H 0.09 -2.64 -1.08
C 0.71 1.60 0.00
H -0.53 2.50 1.46
N -0.26 -1.81 -0.61
N -1.26 -1.88 0.36
H -2.13 -2.16 -0.07
C 0.30 2.60 0.78
H 0.81 3.55 0.73
H 1.54 1.68 -0.68
C 0.51 -0.70 -0.76
N 0.11 0.35 0.00
H -1.01 -2.56 1.07

Rotational constants (GHz): 2.571, 1.723, 1.038

c1cc2c(nn1)OCCCN2, C7H9N3O

20
c1cc2c(nn1)OCCCN2
C 0.40 -1.48 1.72
C -0.79 1.66 0.21
H -1.75 1.16 0.08
N 0.12 0.81 0.97
H 0.61 -1.16 2.73
H -1.00 2.41 -1.78
C 0.36 -2.83 1.39
H 0.59 0.95 -2.85
H 0.15 1.01 1.95
N 0.07 -3.30 0.19
H 0.54 2.81 -1.04
O -0.38 -0.35 -1.64
C 0.45 0.81 -1.78
C 0.13 -0.56 0.73
H 1.42 0.61 -1.33
N -0.15 -2.41 -0.79
H 0.56 -3.59 2.14
H -0.97 2.55 0.80
C -0.12 -1.12 -0.55
C -0.21 2.02 -1.15

Rotational constants (GHz): 2.495, 0.955, 0.734

N[C@@H](O)C(=O)NC[C@@H]1CO1, C5H10N2O3

20
N[C@@H](O)C(=O)NC[C@@H]1CO1
H 0.73 1.55 -1.48
H 1.95 -2.57 -0.89
N -0.33 0.12 -0.44
C 0.43 -2.11 0.16
H -1.21 -2.76 -0.82
H -1.02 1.60 -1.73
O -1.37 2.25 1.08
H -1.16 -0.18 0.03
C -0.38 2.51 0.08
O 1.72 -0.58 -1.14
H -1.13 -3.26 0.73
H 0.28 3.12 2.09
O 1.28 -3.07 -0.41
C -0.24 1.46 -0.98
C 0.67 -0.77 -0.55
H 0.42 1.32 1.75
H -0.38 3.53 -0.28
C 0.01 2.28 1.47
N -0.96 -2.47 0.12
H 0.69 -1.96 1.21

Rotational constants (GHz): 2.695, 0.711, 0.642